## Calculated effects of one substituent (gas phase, 298.15 K, ±0.6 kcal/mol)

### Bond dissociation enthalpy

substituent: molecule | product | bond dissociation enthalpy (kcal/mol)
nitro: CC(=O)NCNS(=O)(=O)c1cccc([N+](=O)[O-])c1 | CC(=O)NCNS(=O)(=O)c1[c]ccc([N+](=O)[O-])c1 + [H] | 115.3
carboxy: CC(=O)NCNS(=O)(=O)c1cccc(C(=O)O)c1 | CC(=O)NCNS(=O)(=O)c1[c]ccc(C(=O)O)c1 + [H] | 114.8
mercapto: CC(=O)NCNS(=O)(=O)c1cccc(S)c1 | CC(=O)NCNS(=O)(=O)c1[c]ccc(S)c1 + [H] | 115.1
dimethylamino: CC(=O)NCNS(=O)(=O)c1cccc(N(C)C)c1 | CC(=O)NCNS(=O)(=O)c1[c]ccc(N(C)C)c1 + [H] | 116.1
methoxy: COc1cccc(S(=O)(=O)NCNC(C)=O)c1 | COc1cc[c]c(S(=O)(=O)NCNC(C)=O)c1 + [H] | 115.3

substituent: molecule | product | bond dissociation enthalpy (kcal/mol)
fluoromethyl: Cc1cccc(CF)c1 | Cc1[c]ccc(CF)c1 + [H] | 112.9
trifluoromethyl: Cc1cccc(C(F)(F)F)c1 | Cc1[c]ccc(C(F)(F)F)c1 + [H] | 112.8
propargyl: C#CCc1cccc(C)c1 | C#CCc1cc[c]c(C)c1 + [H] | 112.8
nitrosooxy: Cc1cccc(ON=O)c1 | Cc1[c]ccc(ON=O)c1 + [H] | 113.3
methylperoxy: COOc1cccc(C)c1 | COOc1cc[c]c(C)c1 + [H] | 113.6

### Proton affinity

substituent: molecule | product | proton affinity (kcal/mol)
4-chlorophenyl: COCC(N)C(=O)NCc1ccc(Cl)cc1 | COCC([NH3+])C(=O)NCc1ccc(Cl)cc1 | 225.5
dimethylphosphino: COCC(N)C(=O)NCP(C)C | COCC([NH3+])C(=O)NCP(C)C | 225.4
4-fluorophenyl: COCC(N)C(=O)NCc1ccc(F)cc1 | COCC([NH3+])C(=O)NCc1ccc(F)cc1 | 226.2
hydroxymethyl: COCC(N)C(=O)NCCO | COCC([NH3+])C(=O)NCCO | 227.8
carboxy: COCC(N)C(=O)NCC(=O)O | COCC([NH3+])C(=O)NCC(=O)O | 225.4